Weakest bonds of unstable molecules (computed, gas phase, 298.15 K, from a machine-learned potential, ±2 kJ/mol)

molecule	weakest bond	bond dissociation enthalpy (kJ/mol)
N#CN1CCN([N+](=O)[O-])CC1	N-N	194
COOCc1cccs1	O-O	168
O=C(CC(F)F)OO	O-O	196